# Calculated reaction enthalpies from bond strengths (gas phase, 298.15 K, bond dissociation enthalpies in kcal/mol, machine-learned potential, ±0.6 kcal/mol)

CC(=O)CCC=Cc1ccco1 + hydrogen sulfide, S → SCCC=Cc1ccco1 + acetaldehyde, CC=O: ΔH 10.9 kcal/mol
  broken: C-C in CC(=O)CCC=Cc1ccco1 84.1, S-H in hydrogen sulfide, S 90.9
  formed: C-S in SCCC=Cc1ccco1 75.0, C-H in acetaldehyde, CC=O 89.1

CC1CC(C)C(=O)O1 + chlorine, ClCl → CC1CC(Cl)OC1=O + chloromethane, CCl: ΔH -19.2 kcal/mol
  broken: C-C in CC1CC(C)C(=O)O1 90.2, Cl-Cl in chlorine, ClCl 57.8
  formed: C-Cl in CC1CC(Cl)OC1=O 83.6, C-Cl in chloromethane, CCl 83.6

C=C(COC=C[Si](C)(C)C)OC(C)=O + hydrogen peroxide, OO → C[Si](C)(C)C=COCO + C=C(O)OC(C)=O: ΔH -62.3 kcal/mol
  broken: C-C in C=C(COC=C[Si](C)(C)C)OC(C)=O 99.8, O-O in hydrogen peroxide, OO 50.1
  formed: C-O in C[Si](C)(C)C=COCO 97.7, C-O in C=C(O)OC(C)=O 114.5